**Proton affinities of c1cc2c(cn1)NCN2, calculated (gas phase, 298.15 K, from a machine-learned potential, ±0.5 kcal/mol)**

ion formed: atom | proton affinity (kcal/mol)
- c1cc2c(c[nH+]1)NCN2: N | 239.8
- c1cc2c(cn1)[NH2+]CN2: N | 211.1
- c1cc2c(cn1)NC[NH2+]2: N | 208.2